## Bonds broken and formed, calculated (isolated molecules, 298.15 K, bond dissociation enthalpies in kJ/mol, from a machine-learned potential, ±1.9 kJ/mol)

ON=CCC1CCC1 + methane (C) -> methanol (CO) + N=CCC1CCC1
Broken: O-N in ON=CCC1CCC1 257, C-H in methane (C) 438
Formed: O-C in methanol (CO) 384, N-H in N=CCC1CCC1 375
ΔH = 695 - 759 = -64 kJ/mol

ON=CCC1CO1 + hydrogen ([H][H]) -> methyloxirane (CC1CO1) + C=NO
Broken: C-C in ON=CCC1CO1 395, H-H in hydrogen ([H][H]) 435
Formed: C-H in methyloxirane (CC1CO1) 417, C-H in C=NO 440
ΔH = 830 - 857 = -27 kJ/mol

ON=CCS + hydrogen ([H][H]) -> hydrogen sulfide (S) + CC=NO
Broken: S-C in ON=CCS 251, H-H in hydrogen ([H][H]) 435
Formed: S-H in hydrogen sulfide (S) 380, C-H in CC=NO 367
ΔH = 686 - 747 = -61 kJ/mol

ON=CC[SiH3] + hydrogen ([H][H]) -> C[SiH3] + C=NO
Broken: C-C in ON=CC[SiH3] 401, H-H in hydrogen ([H][H]) 435
Formed: C-H in C[SiH3] 425, C-H in C=NO 440
ΔH = 836 - 865 = -29 kJ/mol

ON=CCc1ccco1 + chlorine (ClCl) -> 2-chloromethylfuran (ClCc1ccco1) + ON=CCl
Broken: C-C in ON=CCc1ccco1 340, Cl-Cl in chlorine (ClCl) 242
Formed: C-Cl in 2-chloromethylfuran (ClCc1ccco1) 278, C-Cl in ON=CCl 376
ΔH = 582 - 654 = -72 kJ/mol

C#CC(=O)CC(=C)C + hydrogen chloride (Cl) -> C#CC(=O)CCl + propene (C=CC)
Broken: C-C in C#CC(=O)CC(=C)C 384, Cl-H in hydrogen chloride (Cl) 431
Formed: C-Cl in C#CC(=O)CCl 310, C-H in propene (C=CC) 450
ΔH = 815 - 760 = 55 kJ/mol

C#CC(=O)CF + hydrogen sulfide (S) -> mercaptoacetylene (C#CS) + O=CCF
Broken: C-C in C#CC(=O)CF 479, S-H in hydrogen sulfide (S) 380
Formed: C-S in mercaptoacetylene (C#CS) 450, C-H in O=CCF 377
ΔH = 859 - 827 = 32 kJ/mol

C#CCC(=O)C(C)=O + water (O) -> carboxymethylacetylene (C#CCC(=O)O) + acetaldehyde (CC=O)
Broken: C-C in C#CCC(=O)C(C)=O 309, O-H in water (O) 496
Formed: C-O in carboxymethylacetylene (C#CCC(=O)O) 456, C-H in acetaldehyde (CC=O) 373
ΔH = 805 - 829 = -24 kJ/mol